# Computed binding of pairs of molecules (isolated molecules, best geometry found, against the relaxed molecules far apart, ±0.4 kJ/mol)

{"pair": "O[C@@H](CS)CCl with Clc1ccccc1", "interaction_energy_kj_per_mol": -19.5, "closest_contact": "H···Cl 2.70 Å"}
{"pair": "Fc1ccccc1 with NO", "interaction_energy_kj_per_mol": -17.5, "closest_contact": "F···H 2.02 Å"}